**Calculated conformers (gas phase, atoms numbered as in the SMILES, hydrogens last, from a machine-learned potential, ±0.004 eV)**

**CO[C@]1(C(=O)c2cnnnc2)C[C@@H](NN)OCO1**

conformer: shape | ΔE (eV)
- 1: C1-O2-C3-C4 -64°; O2-C3-C4-O5 -20°; C3-C4-C6-C7 -169°; C12-C13-N14-N15 61°; C13-N14-N15-H28 -157°; O2 on C3 axial; C4 on C3 equatorial; N14 on C13 equatorial | 0.000
- 2: C1-O2-C3-C4 73°; O2-C3-C4-O5 -112°; C3-C4-C6-C7 168°; C12-C13-N14-N15 59°; C13-N14-N15-H28 81°; O2 on C3 axial; C4 on C3 equatorial; N14 on C13 equatorial | 0.061
- 3: C1-O2-C3-C4 -62°; O2-C3-C4-O5 127°; C3-C4-C6-C7 -165°; C12-C13-N14-N15 60°; C13-N14-N15-H28 -159°; O2 on C3 axial; C4 on C3 equatorial; N14 on C13 equatorial | 0.073
- 4: C1-O2-C3-C4 -65°; O2-C3-C4-O5 -21°; C3-C4-C6-C7 -170°; C12-C13-N14-N15 -168°; C13-N14-N15-H28 34°; O2 on C3 axial; C4 on C3 equatorial; N14 on C13 equatorial | 0.134
- 5: C1-O2-C3-C4 72°; O2-C3-C4-O5 -111°; C3-C4-C6-C7 -13°; C12-C13-N14-N15 -168°; C13-N14-N15-H28 -82°; O2 on C3 axial; C4 on C3 equatorial; N14 on C13 equatorial | 0.177

**CO[C@]1(C(=O)c2nnc(S)[nH]2)C[C@]1(Cl)CN**

- 1: C1-O2-C3-C4 67°; O2-C3-C4-O5 -127°; C3-C4-C6-N7 -163°; N8-C9-S10-H20 -4°; C12-C13-C15-N16 -149°; hydrogen bond N11-H···N16 1.98 Å | 0.000
- 2: C1-O2-C3-C4 72°; O2-C3-C4-O5 22°; C3-C4-C6-N7 15°; N8-C9-S10-H20 0°; C12-C13-C15-N16 -145° | 0.096
- 3: C1-O2-C3-C4 68°; O2-C3-C4-O5 -121°; C3-C4-C6-N7 -161°; N8-C9-S10-H20 -150°; C12-C13-C15-N16 -133°; hydrogen bond N11-H···N16 1.97 Å | 0.108
- 4: C1-O2-C3-C4 72°; O2-C3-C4-O5 -129°; C3-C4-C6-N7 4°; N8-C9-S10-H20 3°; C12-C13-C15-N16 -151° | 0.157
- 5: C1-O2-C3-C4 73°; O2-C3-C4-O5 -123°; C3-C4-C6-N7 7°; N8-C9-S10-H20 3°; C12-C13-C15-N16 78° | 0.187

**CO[C@]1(C(=O)c2nnc(S)[nH]2)C[C@@]1(Cl)CN**

- 1: C1-O2-C3-C4 74°; O2-C3-C4-O5 -151°; C3-C4-C6-N7 -174°; N8-C9-S10-H20 2°; C12-C13-C15-N16 143°; hydrogen bond N11-H···O2 2.14 Å | 0.000
- 2: C1-O2-C3-C4 74°; O2-C3-C4-O5 -160°; C3-C4-C6-N7 -11°; N8-C9-S10-H20 -2°; C12-C13-C15-N16 138° | 0.021
- 3: C1-O2-C3-C4 -66°; O2-C3-C4-O5 88°; C3-C4-C6-N7 -7°; N8-C9-S10-H20 1°; C12-C13-C15-N16 154° | 0.045
- 4: C1-O2-C3-C4 -79°; O2-C3-C4-O5 -104°; C3-C4-C6-N7 13°; N8-C9-S10-H20 2°; C12-C13-C15-N16 162°; hydrogen bond N16-H···N7 2.25 Å | 0.053
- 5: C1-O2-C3-C4 -72°; O2-C3-C4-O5 -116°; C3-C4-C6-N7 -131°; N8-C9-S10-H20 -8°; C12-C13-C15-N16 159°; hydrogen bond N11-H···N16 1.85 Å | 0.067

**CO[C@]1(/C(C#N)=N/O)C[C@H](F)CO[C@@]1(O)CCc1cnon1**

- 1: C1-O2-C3-C4 69°; O2-C3-C4-C5 36°; C4-N7-O8-H26 -179°; O13-C14-O15-H32 -67°; O13-C14-C16-C17 -51°; O2 on C3 axial; C4 on C3 equatorial; F11 on C10 axial; O15 on C14 equatorial; C16 on C14 axial; hydrogen bond O15-H···O2 2.09 Å | 0.000
- 2: C1-O2-C3-C4 70°; O2-C3-C4-C5 -159°; C4-N7-O8-H26 -180°; O13-C14-O15-H32 -72°; O13-C14-C16-C17 -58°; O2 on C3 axial; C4 on C3 equatorial; F11 on C10 axial; O15 on C14 equatorial; C16 on C14 axial; hydrogen bond O15-H···O2 2.02 Å | 0.051
- 3: C1-O2-C3-C4 78°; O2-C3-C4-C5 -178°; C4-N7-O8-H26 180°; O13-C14-O15-H32 173°; O13-C14-C16-C17 -73°; O2 on C3 equatorial; C4 on C3 axial; F11 on C10 equatorial; O15 on C14 axial; C16 on C14 equatorial; hydrogen bond O15-H···N22 2.24 Å | 0.064
- 4: C1-O2-C3-C4 69°; O2-C3-C4-C5 36°; C4-N7-O8-H26 -179°; O13-C14-O15-H32 -66°; O13-C14-C16-C17 -52°; O2 on C3 axial; C4 on C3 equatorial; F11 on C10 axial; O15 on C14 equatorial; C16 on C14 axial; hydrogen bond O15-H···O2 2.09 Å | 0.101
- 5: C1-O2-C3-C4 69°; O2-C3-C4-C5 33°; C4-N7-O8-H26 -175°; O13-C14-O15-H32 -65°; O13-C14-C16-C17 -145°; O2 on C3 axial; C4 on C3 equatorial; F11 on C10 axial; O15 on C14 equatorial; C16 on C14 axial; hydrogen bond O15-H···O2 2.09 Å | 0.125